**Bond strengths, calculated (isolated molecules, 298.15 K, some bonds left out, from a machine-learned potential, ±2 kJ/mol)**

Nc1nncnc1NO

bond: radicals formed, bond dissociation enthalpy (kJ/mol)
N-O: [NH]c1ncnnc1N + [OH], 205.8
O-H: Nc1nncnc1N[O] + [H], 304.6
N-H: Nc1nncnc1[N]O + [H], 314.9
C-N: Nc1[c]ncnn1 + [NH]O, 347.3
N-H: [NH]c1nncnc1NO + [H], 381.1
C-N: [NH2] + ONc1[c]nncn1, 443.6
C-H: Nc1nn[c]nc1NO + [H], 465.8

Nc1nncnc1O

O-H: Nc1nncnc1[O] + [H], 375.6
N-H: [NH]c1nncnc1O + [H], 398.6
C-N: [NH2] + Oc1[c]nncn1, 449.9
C-H: Nc1nn[c]nc1O + [H], 466.7
C-O: Nc1[c]ncnn1 + [OH], 473.3

Nc1nnn(B(O)O)n1

N-H: [NH]c1nnn(B(O)O)n1 + [H], 410.5
C-N: [NH2] + OB(O)n1n[c]nn1, 483.8
B-N: NC1=N[N]N=N1 + O[B]O, 491.4
O-H: Nc1nnn(B([O])O)n1 + [H], 505.0
B-O: Nc1nnn([B]O)n1 + [OH], 635.7

Nc1nsnc1O

O-H: Nc1nsnc1[O] + [H], 337.3
N-H: [NH]c1nsnc1O + [H], 375.5
C-N: [NH2] + Oc1[c]nsn1, 457.7
C-O: Nc1[c]nsn1 + [OH], 482.9

Nc1snnc1[N+](=O)[O-]

C-N: Nc1[c]nns1 + O=[N+][O-], 319.1
N-H: [NH]c1snnc1[N+](=O)[O-] + [H], 406.8
C-N: [NH2] + O=[N+]([O-])c1[c]snn1, 485.1

O=C(Br)n1ncnn1

C-Br: O=[C]n1ncnn1 + [Br], 281.8
C-H: O=C(Br)n1n[c]nn1 + [H], 510.2

O=C(CF)n1cnnn1

C-C: O=[C]n1cnnn1 + [CH2]F, 379.5
C-H: O=C([CH]F)n1cnnn1 + [H], 384.6
C-N: O=[C]CF + C1=NN=N[N]1, 401.0
C-F: [CH2]C(=O)n1cnnn1 + [F], 424.3
C-H: O=C(CF)n1[c]nnn1 + [H], 512.6

O=C(CO)C1CNCN1

C-H: O=C(CO)[C]1CNCN1 + [H], 319.7
C-H: O=C([CH]O)C1CNCN1 + [H], 338.1
C-C: O=[C]CO + [CH]1CNCN1, 340.1
C-C: O=[C]C1CNCN1 + [CH2]O, 349.7
C-O: [CH2]C(=O)C1CNCN1 + [OH], 380.1
C-H: O=C(CO)C1[CH]NCN1 + [H], 387.8
C-H: O=C(CO)C1CN[CH]N1 + [H], 388.1
N-H: O=C(CO)C1C[N]CN1 + [H], 392.0
N-H: O=C(CO)C1CNC[N]1 + [H], 393.1
O-H: [O]CC(=O)C1CNCN1 + [H], 454.9